Geometry and vibrations (calculated, gas phase, Å, at the energy minimum):

CC(=O)c1cc(Cl)ccc1C(=O)OCN(C)C, C12H14ClNO3

Harmonic vibrations (cm^-1): 12, 36, 64, 82, 90, 95, 114, 123, 149, 170, 219, 240, 245, 260, 271, 292, 326, 336, 363, 398, 456, 460, 476, 512, 564, 614, 628, 639, 689, 715, 794, 797, 823, 860, 862, 866, 899, 987, 999, 1037, 1052, 1076, 1080, 1106, 1127, 1127, 1134, 1149, 1193, 1255, 1260, 1281, 1304, 1320, 1363, 1377, 1391, 1406, 1427, 1450, 1468, 1470, 1484, 1488, 1503, 1510, 1514, 1517, 1535, 1606, 1639, 1764, 1770, 2981, 3010, 3043, 3089, 3091, 3105, 3124, 3126, 3139, 3164, 3178, 3200, 3208, 3221
Zero-point energy: 642 kJ/mol
Entropy at 298.15 K (vibrations below 60 cm^-1 counted as 60): 560.9 J/(mol K)
Rotational constants (GHz): 0.816, 0.239, 0.209

31
CC(=O)c1cc(Cl)ccc1C(=O)OCN(C)C
O 0.499 -0.939 0.500
O 0.097 -2.180 -1.340
H 4.013 -0.253 -1.214
C -1.306 -0.319 -0.868
C 1.764 -1.669 0.757
H 2.278 0.054 -1.374
H -0.491 0.719 3.218
N 2.902 -0.918 0.413
C -0.808 1.188 1.163
H 4.048 0.717 0.995
C 3.026 -0.664 -1.013
C -3.129 0.267 -2.349
H -1.340 -0.558 2.296
H 2.909 -1.594 -1.565
C -2.086 -0.574 -1.997
H 2.306 1.054 0.966
C -3.378 1.386 -1.565
C -2.611 1.664 -0.442
H 3.005 0.057 2.257
C 3.064 0.298 1.197
H -2.190 0.918 2.742
H -2.816 2.549 0.144
H -1.850 -1.442 -2.594
H -3.735 0.072 -3.220
C -1.574 0.807 -0.081
C -0.173 -1.255 -0.613
O 0.005 2.084 1.127
H 1.717 -2.591 0.189
H 1.738 -1.850 1.827
C -1.222 0.513 2.442
Cl -4.661 2.458 -1.998

NC[C@H]1C[C@H]2CCCN[C@H]2[C@H]1C(=O)O, C10H18N2O2

Harmonic vibrations (cm^-1): 44, 77, 138, 148, 187, 198, 205, 258, 298, 328, 333, 354, 375, 388, 438, 498, 509, 592, 629, 651, 723, 772, 786, 824, 845, 879, 887, 894, 921, 938, 941, 977, 1005, 1016, 1037, 1048, 1068, 1077, 1095, 1107, 1121, 1151, 1158, 1201, 1207, 1222, 1242, 1254, 1277, 1295, 1297, 1305, 1320, 1332, 1348, 1364, 1371, 1372, 1378, 1385, 1400, 1406, 1439, 1484, 1490, 1500, 1506, 1508, 1511, 1515, 1669, 1803, 2921, 3018, 3026, 3032, 3036, 3041, 3051, 3052, 3068, 3074, 3082, 3085, 3100, 3102, 3208, 3465, 3498, 3587
Zero-point energy: 752 kJ/mol
Entropy at 298.15 K (vibrations below 60 cm^-1 counted as 60): 457.2 J/(mol K)
Rotational constants (GHz): 1.158, 0.531, 0.434

32
NC[C@H]1C[C@H]2CCCN[C@H]2[C@H]1C(=O)O
H 0.344 1.299 -1.135
C 1.536 0.284 0.361
N -1.349 -1.732 -3.057
C 0.240 -0.857 -1.387
H -1.831 -0.266 -1.557
C 0.006 -1.521 0.016
C -1.332 -2.233 0.179
H -1.111 0.813 0.442
H 0.037 1.189 3.090
H -2.160 -1.526 -3.624
H -1.583 -2.528 -2.476
H -0.801 0.253 -2.885
H 0.670 -0.883 2.000
H 0.740 -2.321 0.119
C -1.012 -0.588 -2.222
H 0.293 2.884 0.564
H 2.636 2.140 0.479
H -1.224 2.188 2.377
C 0.726 2.427 1.458
H 2.461 1.298 2.006
H 2.394 -0.394 0.344
H 1.036 3.246 2.109
C 1.933 1.567 1.087
O -2.190 -1.752 1.077
N -0.758 0.449 1.324
C 0.377 -0.447 1.042
C -0.343 1.589 2.147
C 1.017 0.439 -1.069
H 0.862 -1.524 -1.982
O -1.597 -3.214 -0.473
H -1.836 -0.897 1.431
H 1.819 0.617 -1.785

NC[C@H]1C[C@H]2CCCN[C@@H]2[C@H]1C(=O)O, C10H18N2O2

Harmonic vibrations (cm^-1): 55, 74, 116, 140, 175, 212, 224, 256, 281, 294, 348, 359, 382, 422, 439, 487, 499, 523, 601, 652, 677, 745, 812, 828, 865, 880, 888, 892, 908, 927, 946, 967, 974, 1004, 1012, 1052, 1079, 1093, 1122, 1127, 1135, 1154, 1170, 1187, 1209, 1214, 1235, 1244, 1252, 1291, 1317, 1321, 1332, 1342, 1348, 1366, 1374, 1379, 1382, 1388, 1402, 1414, 1420, 1474, 1480, 1489, 1492, 1497, 1501, 1504, 1663, 1816, 2974, 2994, 3018, 3022, 3027, 3039, 3043, 3044, 3063, 3076, 3081, 3099, 3102, 3103, 3331, 3457, 3520, 3603
Zero-point energy: 752 kJ/mol
Entropy at 298.15 K (vibrations below 60 cm^-1 counted as 60): 460.3 J/(mol K)
Rotational constants (GHz): 1.071, 0.573, 0.428

32
NC[C@H]1C[C@H]2CCCN[C@@H]2[C@H]1C(=O)O
H 0.103 2.970 1.472
C -1.249 2.190 -0.610
C 1.624 2.451 0.218
C -0.282 1.060 -0.919
H -1.836 -1.127 -1.404
H -0.721 -3.420 -0.819
H -0.561 0.042 0.934
H 0.653 -1.357 -1.455
O -0.969 3.360 -0.652
C -0.715 -3.031 0.204
N -1.824 -0.870 -0.420
C 0.676 -1.064 -0.396
H 2.730 -0.327 -0.646
H 0.686 -2.029 1.513
H 1.963 0.055 0.899
H -0.454 0.833 -1.978
H -2.842 -2.613 0.124
C 0.617 -2.317 0.460
N 0.908 2.358 1.496
H 1.692 1.518 -1.688
C -1.917 -2.100 0.382
H 1.453 3.405 -0.276
H 1.492 2.680 2.253
C 1.789 -0.049 -0.174
H -1.994 -1.792 1.427
H -2.540 0.810 -0.309
C -0.552 -0.215 -0.132
H 1.453 -2.987 0.253
H -0.825 -3.889 0.869
C 1.244 1.303 -0.717
O -2.496 1.794 -0.322
H 2.694 2.361 0.412